Calculated bond lengths and angles of CC(=O)O/C(=C\c1ccc(Cl)cc1)C1CC1 (isolated molecules, atoms numbered as in the SMILES, hydrogens last)

bond      length (Å)
C1-C2     1.497
C2=O3     1.198
C2-O4     1.363
O4-C5     1.401
C5=C6     1.335
C6-C7     1.468
C7:C8     1.399
C8:C9     1.389
C9:C10    1.388
C10-Cl11  1.731
C10:C12   1.388
C12:C13   1.388
C5-C14    1.473
C14-C15   1.511
C15-C16   1.502
C13:C7    1.398
C16-C14   1.499
C1-H17    1.087
C1-H18    1.084
C1-H19    1.089
C6-H20    1.082
C8-H21    1.079
C9-H22    1.080
C12-H23   1.080
C13-H24   1.082
C14-H25   1.083
C15-H26   1.079
C15-H27   1.079
C16-H28   1.079
C16-H29   1.079

angle        value (degrees)
C1-C2-O3     126.2
C1-C2-O4     110.1
O3-C2-O4     123.7
C2-O4-C5     116.4
O4-C5-C6     120.5
O4-C5-C14    112.8
C6-C5-C14    126.7
C5-C6-C7     127.7
C6-C7-C8     123.4
C6-C7-C13    118.4
C8-C7-C13    118.2
C7-C8-C9     120.9
C8-C9-C10    119.5
C9-C10-Cl11  119.5